**Calculated electron affinities of radicals (gas phase, 298.15 K, ±2 kJ/mol)**

radical: anion; electron affinity (kJ/mol)
CSc1cc(OC(C)=O)oc1[NH]: CSc1cc(OC(C)=O)oc1[NH-]; 168.6
[CH2]C(=O)Nc1oc(SC)cc1N(C)C: [CH2-]C(=O)Nc1oc(SC)cc1N(C)C; 188.4
CSc1cc(N(C)C)c([N]C(C)=O)o1: CSc1cc(N(C)C)c([N-]C(C)=O)o1; 188.9
[CH2]C(=O)Oc1cc(SC)c(N)o1: [CH2-]C(=O)Oc1cc(SC)c(N)o1; 220.2